# Calculated electron affinities of radicals (gas phase, 298.15 K, ±0.4 kcal/mol)

radical: anion; electron affinity (kcal/mol)
- CC(=O)C(=O)[C]1CO1: CC(=O)C(=O)[C-]1CO1; 46.0
- C=C[CH]C(=O)C=O: C=C[CH-]C(=O)C=O; 54.4
- [CH2]C(=O)C(=O)C(C)(C)C: [CH2-]C(=O)C(=O)C(C)(C)C; 54.5
- [CH2]C(=O)C(=O)C1CO1: [CH2-]C(=O)C(=O)C1CO1; 58.5
- [CH2]C(=O)C(=O)C=O: [CH2-]C(=O)C(=O)C=O; 65.2
- [CH2]C(=O)C(=O)C(=O)F: [CH2-]C(=O)C(=O)C(=O)F; 70.0
- C=CC(=O)C(=O)[S]: C=CC(=O)C(=O)[S-]; 75.8
- C=CC(=O)C([NH])=O: C=CC(=O)C([NH-])=O; 76.2
- [C]#CC(=O)C=O: [C-]#CC(=O)C=O; 93.4